Geometry, computed (isolated molecules, Å, at the energy minimum)

36
C18H12N4OS
H -4.907 -1.094 -1.842
C -2.461 0.704 -4.092
C -1.495 -1.135 1.391
O -0.433 -0.005 -0.433
C -1.428 -0.549 0.001
H -5.503 -0.398 -4.133
H -3.319 -1.187 -0.156
C 5.400 1.311 1.801
C 3.138 0.630 1.355
C -2.015 0.361 -2.821
H 2.356 1.135 -0.573
C -4.182 -0.580 -2.460
N -2.654 -1.703 1.737
C -2.902 -0.302 -1.977
H -1.788 1.220 -4.765
H 4.160 0.246 3.203
H 6.252 1.361 2.464
C 1.920 0.003 1.744
N -2.599 -0.710 -0.679
C 4.391 1.819 -0.332
H -1.016 0.600 -2.499
C -1.675 -2.194 3.834
H 3.324 2.311 -2.342
C 5.485 1.876 0.535
H -3.691 -2.687 3.222
S 4.571 2.552 -1.925
N -0.516 -1.637 3.515
C 3.218 1.195 0.077
H 6.397 2.363 0.218
N -3.679 0.448 -4.573
C -0.408 -1.095 2.286
C 4.234 0.687 2.221
C 0.843 -0.499 1.971
H -1.755 -2.626 4.822
C -4.514 -0.189 -3.746
C -2.750 -2.230 2.950
SMILES: O=C(Nc1ccncc1)c1nccnc1C#Cc1cccc(S)c1

16
C6H6O4
O -2.207 -0.528 -0.347
O -0.300 1.741 -0.964
C 0.870 1.921 -0.751
H -1.366 -0.042 -0.355
C -2.117 -1.699 0.285
H -0.932 -2.251 1.952
C -0.763 -2.093 0.888
O 1.532 3.019 -1.143
H 2.615 0.713 -0.682
C 1.041 -0.213 0.393
H 0.895 3.581 -1.602
O -3.060 -2.432 0.389
C 0.289 -1.115 0.661
C 1.787 0.965 -0.019
H -0.503 -3.061 0.462
H 2.219 1.493 0.832
SMILES: O=C(O)CC#CCC(=O)O

22
C6H13NOSi
O -0.462 3.355 1.257
H -0.246 0.406 -2.590
H -0.155 -3.562 0.964
H -2.081 2.033 -0.066
H -1.927 0.747 1.139
H 1.526 2.111 2.180
H 0.307 -4.377 -1.248
C -0.478 -0.833 -0.221
H 0.944 -1.271 -1.704
H 0.552 0.625 2.332
H 1.416 0.934 0.844
Si 0.679 -3.360 -0.241
C -0.162 1.048 -1.714
C 0.874 1.419 1.657
H -0.634 2.003 -1.933
H 2.093 -3.604 0.113
H 0.902 1.219 -1.516
C 0.407 -1.645 -0.840
N -0.840 0.436 -0.595
C -0.323 2.161 1.125
H -1.008 -1.182 0.660
C -1.384 1.336 0.397
SMILES: CC(=O)CN(C)/C=C/[SiH3]

22
C6H13NOSi
N 1.154 0.160 0.760
H 0.331 0.663 -1.083
H 2.913 -0.955 0.761
H -2.927 2.736 0.132
Si -1.772 1.897 -0.242
H -1.402 -2.588 -1.938
H 0.830 1.104 2.529
H 2.430 -0.312 2.331
H -1.303 -0.881 -2.428
C 0.412 1.011 1.533
H -0.982 2.393 2.052
C -0.278 -1.347 -0.617
C 0.735 -0.205 -0.559
C -0.756 -1.719 -1.995
O -0.641 -1.916 0.384
C -0.679 1.753 1.230
H -2.285 0.593 -0.719
H 1.576 -1.710 1.654
C 2.061 -0.763 1.414
H -1.122 2.530 -1.415
H 0.093 -1.926 -2.647
H 1.610 -0.519 -1.138
SMILES: CC(=O)CN(C)/C=C\[SiH3]

24
C6H12O4S2
C 0.902 -0.828 2.057
H 0.438 -1.530 2.744
H 0.850 2.522 1.377
S -2.476 -1.081 0.780
H -0.502 -3.111 0.725
C -0.184 -2.381 -0.013
H 0.682 3.486 -0.102
O 2.189 -2.791 0.927
H 1.837 -0.452 2.468
C -1.598 0.550 -1.673
O 1.823 -0.704 -0.366
O -0.984 -0.717 -1.391
H -2.489 0.674 -1.062
H 1.672 2.000 -0.113
O -0.372 1.701 -0.010
H -0.941 2.578 -1.795
H 0.359 1.366 -1.907
C 0.774 2.471 0.294
C -0.577 1.622 -1.400
H 0.230 -0.013 1.801
H -1.860 0.528 -2.728
S 1.360 -1.675 0.581
C -1.243 -1.345 -0.252
H 0.109 -2.870 -0.943
SMILES: COCCOC(=S)CS(C)(=O)=O

19
C6H6F6O
H 0.912 -1.648 -1.531
C -0.940 -2.044 0.335
C 0.515 -0.686 -1.217
C 1.077 2.178 0.254
H 1.081 0.555 1.602
H -1.262 0.305 1.378
F -2.125 -2.096 0.958
F 0.406 3.013 1.058
H 0.406 -0.037 -2.088
F 0.753 2.486 -1.008
H -1.661 -0.765 -1.159
F 2.375 2.423 0.408
F -0.852 -3.133 -0.437
O 1.429 -0.124 -0.285
H -1.266 1.294 -0.077
C -0.772 0.463 0.422
C 0.731 0.739 0.586
C -0.814 -0.777 -0.476
F 0.005 -2.144 1.277
SMILES: FC(F)(F)[C@@H]1CO[C@@H](C(F)(F)F)C1